# Heats of reaction, calculated (isolated molecules, 298.15 K, from a machine-learned potential, ±3 kJ/mol)

| reaction | reaction enthalpy (kJ/mol) | ΔG (kJ/mol) |
| --- | --- | --- |
| CCC=Cc1cccc(SC)c1 + Br (hydrogen bromide) = CCCC(Br)c1cccc(SC)c1 | -58 | -13 |
| CCC=Cc1cccc([N+](=O)[O-])c1 + [H][H] (hydrogen) = CCCCc1cccc([N+](=O)[O-])c1 | -110 | -73 |
| CCCC=Cc1cccc(C#N)c1 + ClCl (chlorine) = N#Cc1cccc(C=CCCCCl)c1 + Cl (hydrogen chloride) | -123 | -117 |